Reaction enthalpies from bond strengths, calculated (gas phase, 298.15 K, bond dissociation enthalpies in kcal/mol, ±0.6 kcal/mol)

O=C(C=CS)Cc1ccc(C(F)(F)F)cc1 + C (methane) -> Cc1ccc(C(F)(F)F)cc1 + CC(=O)C=CS
Broken: C-C in O=C(C=CS)Cc1ccc(C(F)(F)F)cc1 96.7, C-H in C (methane) 104.7
Formed: C-C in Cc1ccc(C(F)(F)F)cc1 103.9, C-H in CC(=O)C=CS 95.8
ΔH = 201.4 - 199.7 = 1.7 kcal/mol

N#CCC(=O)OC(=O)CC#N + Cl (hydrogen chloride) -> N#CCC(=O)OC(=O)C(Cl)C#N + [H][H] (hydrogen)
Broken: C-H in N#CCC(=O)OC(=O)CC#N 91.8, Cl-H in Cl (hydrogen chloride) 103.0
Formed: C-Cl in N#CCC(=O)OC(=O)C(Cl)C#N 64.6, H-H in [H][H] (hydrogen) 104.1
ΔH = 194.8 - 168.7 = 26.1 kcal/mol